# Electron affinities of radicals (calculated, gas phase, 298.15 K, ±0.018 eV)

radical	anion	electron affinity (eV)
[SiH3]CC=C[S]	[SiH3]CC=C[S-]	2.236
[O]B(O)C=CCl	[O-]B(O)C=CCl	3.450